Computed bond dissociation enthalpy by substituent (gas phase, 298.15 K, ±0.5 kcal/mol)

substituent     molecule                  product                              bond dissociation enthalpy (kcal/mol)
vinyl           C=Cc1cccc(CCBr)c1         [CH2]c1cccc(C=C)c1 + [CH2]Br         78.0
phenyl          BrCCc1cccc(-c2ccccc2)c1   [CH2]Br + [CH2]c1cccc(-c2ccccc2)c1   78.2
acetoxy         CC(=O)Oc1cccc(CCBr)c1     [CH2]c1cccc(OC(C)=O)c1 + [CH2]Br     78.2
methylsulfonyl  CS(=O)(=O)c1cccc(CCBr)c1  [CH2]c1cccc(S(C)(=O)=O)c1 + [CH2]Br  78.2
chloro          Clc1cccc(CCBr)c1          [CH2]c1cccc(Cl)c1 + [CH2]Br          77.8
cyano           N#Cc1cccc(CCBr)c1         [CH2]c1cccc(C#N)c1 + [CH2]Br         77.7
aminomethyl     NCc1cccc(CCBr)c1          [CH2]c1cccc(CN)c1 + [CH2]Br          78.1
acetyl          CC(=O)c1cccc(CCBr)c1      [CH2]c1cccc(C(C)=O)c1 + [CH2]Br      78.0

substituent     molecule                product                         bond dissociation enthalpy (kcal/mol)
methyl          C=CCC(C#N)CC            C=CC[C](C#N)CC + [H]            90.6
silyl           C=CCC(C#N)C[SiH3]       C=CC[C](C#N)C[SiH3] + [H]       87.9
H               C=CCC(C)C#N             C=CC[C](C)C#N + [H]             90.3
bromo           C=CCC(C#N)CBr           C=CC[C](C#N)CBr + [H]           89.7
trimethylsilyl  C=CCC(C#N)C[Si](C)(C)C  C=CC[C](C#N)C[Si](C)(C)C + [H]  87.0
carboxymethyl   C=CCC(C#N)CCC(=O)O      C=CC[C](C#N)CCC(=O)O + [H]      90.9

substituent      molecule                        product                                 bond dissociation enthalpy (kcal/mol)
acetoxy          CC(=O)Oc1ccc(C(C)C)[nH]1        CC(=O)Oc1c[c]c(C(C)C)[nH]1 + [H]        119.4
benzyl           CC(C)c1ccc(Cc2ccccc2)[nH]1      CC(C)c1[c]cc(Cc2ccccc2)[nH]1 + [H]      118.9
mercapto         CC(C)c1ccc(S)[nH]1              CC(C)c1[c]cc(S)[nH]1 + [H]              119.1
4-methoxyphenyl  COc1ccc(-c2ccc(C(C)C)[nH]2)cc1  COc1ccc(-c2c[c]c(C(C)C)[nH]2)cc1 + [H]  119.2
methylthio       CSc1ccc(C(C)C)[nH]1             CSc1c[c]c(C(C)C)[nH]1 + [H]             118.7
carbamoyl        CC(C)c1ccc(C(N)=O)[nH]1         CC(C)c1[c]cc(C(N)=O)[nH]1 + [H]         119.3
methylsulfonyl   CC(C)c1ccc(S(C)(=O)=O)[nH]1     CC(C)c1[c]cc(S(C)(=O)=O)[nH]1 + [H]     119.3
silyl            CC(C)c1ccc([SiH3])[nH]1         CC(C)c1[c]cc([SiH3])[nH]1 + [H]         119.0